Conformers of CC#CC/N=C(/CCF)OC, calculated (isolated molecules, atoms numbered as in the SMILES, hydrogens last, machine-learned potential, ±0.4 kJ/mol)

conformer,shape,relative energy (kJ/mol)
1,C3-C4-N5-C6 79°; N5-C6-C7-C8 0°; C6-C7-C8-F9 -180°; N5-C6-O10-C11 -180°,0.00
2,C3-C4-N5-C6 180°; N5-C6-C7-C8 0°; C6-C7-C8-F9 -180°; N5-C6-O10-C11 -180°,0.36
3,C3-C4-N5-C6 79°; N5-C6-C7-C8 83°; C6-C7-C8-F9 68°; N5-C6-O10-C11 178°,4.93
4,C3-C4-N5-C6 81°; N5-C6-C7-C8 84°; C6-C7-C8-F9 68°; N5-C6-O10-C11 176°,4.93
5,C3-C4-N5-C6 -180°; N5-C6-C7-C8 81°; C6-C7-C8-F9 66°; N5-C6-O10-C11 179°,5.29